**Computed conformers (gas phase, atoms numbered as in the SMILES, hydrogens last, machine-learned potential, ±0.1 kcal/mol)**

**C[P@@](CO)[C@]1(F)C[C@@H]1C(F)F**

conformer	shape	ΔE (kcal/mol)
1	C1-P2-C3-O4 39°; P2-C3-O4-H17 54°; C1-P2-C5-F6 -52°; C7-C8-C9-F10 91°	0.00
2	C1-P2-C3-O4 179°; P2-C3-O4-H17 61°; C1-P2-C5-F6 -48°; C7-C8-C9-F10 92°	1.65
3	C1-P2-C3-O4 -75°; P2-C3-O4-H17 -63°; C1-P2-C5-F6 -51°; C7-C8-C9-F10 91°	1.86
4	C1-P2-C3-O4 177°; P2-C3-O4-H17 -175°; C1-P2-C5-F6 -47°; C7-C8-C9-F10 93°	2.28
5	C1-P2-C3-O4 38°; P2-C3-O4-H17 54°; C1-P2-C5-F6 -50°; C7-C8-C9-F10 -14°	2.47

**C[P@@](CO)[C@]1(F)C[C@H]1C(F)F**

conformer	shape	ΔE (kcal/mol)
1	C1-P2-C3-O4 39°; P2-C3-O4-H17 54°; C1-P2-C5-F6 -52°; C7-C8-C9-F10 158°	0.00
2	C1-P2-C3-O4 45°; P2-C3-O4-H17 78°; C1-P2-C5-F6 -170°; C7-C8-C9-F10 -92°	1.40
3	C1-P2-C3-O4 -180°; P2-C3-O4-H17 59°; C1-P2-C5-F6 -47°; C7-C8-C9-F10 -86°	1.46
4	C1-P2-C3-O4 -76°; P2-C3-O4-H17 -62°; C1-P2-C5-F6 -51°; C7-C8-C9-F10 -86°	1.73
5	C1-P2-C3-O4 166°; P2-C3-O4-H17 -71°; C1-P2-C5-F6 -52°; C7-C8-C9-F10 -85°	1.89

**C[P@@](CO)[C@@]12NCC[C@@H]1CNCN2**

conformer	shape	ΔE (kcal/mol)
1	C1-P2-C3-O4 67°; P2-C3-O4-H19 69°; C1-P2-C5-N6 -22°; P2 on C5 equatorial; N6 on C5 axial; C8 on C9 equatorial; hydrogen bond O4-H···N13 2.08 Å	0.00
2	C1-P2-C3-O4 68°; P2-C3-O4-H19 69°; C1-P2-C5-N6 -22°; P2 on C5 equatorial; N6 on C5 axial; C8 on C9 equatorial; hydrogen bond O4-H···N13 2.06 Å	0.26
3	C1-P2-C3-O4 176°; P2-C3-O4-H19 -51°; C1-P2-C5-N6 -46°; P2 on C5 axial; N6 on C5 equatorial; C8 on C9 axial; hydrogen bond O4-H···N13 1.98 Å	1.41
4	C1-P2-C3-O4 -178°; P2-C3-O4-H19 -44°; C1-P2-C5-N6 -150°; P2 on C5 axial; N6 on C5 equatorial; C8 on C9 axial; hydrogen bond O4-H···N6 1.94 Å	3.77
5	C1-P2-C3-O4 -80°; P2-C3-O4-H19 -58°; C1-P2-C5-N6 -59°; P2 on C5 axial; N6 on C5 equatorial; C8 on C9 axial	4.72

**C[P@@](CO)[C@@]12NCC[C@H]1CNCN2**

conformer	shape	ΔE (kcal/mol)
1	C1-P2-C3-O4 179°; P2-C3-O4-H19 -49°; C1-P2-C5-N6 -32°; hydrogen bond O4-H···N13 1.91 Å	0.00
2	C1-P2-C3-O4 57°; P2-C3-O4-H19 77°; C1-P2-C5-N6 77°; hydrogen bond O4-H···N11 1.86 Å	0.80
3	C1-P2-C3-O4 177°; P2-C3-O4-H19 -70°; C1-P2-C5-N6 56°; hydrogen bond O4-H···N11 1.81 Å	1.77
4	C1-P2-C3-O4 60°; P2-C3-O4-H19 -80°; C1-P2-C5-N6 -13°; P2 on C5 axial; N6 on C5 equatorial; C8 on C9 equatorial	2.02
5	C1-P2-C3-O4 180°; P2-C3-O4-H19 -53°; C1-P2-C5-N6 -23°; hydrogen bond O4-H···N13 1.94 Å	3.96